Effects of one substituent (computed, gas phase, 298.15 K, ±0.5 kcal/mol)

**Bond dissociation enthalpy**

substituent: molecule | product | bond dissociation enthalpy (kcal/mol)
- phenyl: CC(=O)NCCCc1ccccc1 | CC(=O)NCC[CH]c1ccccc1 + [H] | 87.2
- ethynyl: C#CCCCNC(C)=O | C#C[CH]CCNC(C)=O + [H] | 89.2
- formyl: CC(=O)NCCCC=O | CC(=O)NCC[CH]C=O + [H] | 90.1
- methylthio: CSCCCNC(C)=O | CS[CH]CCNC(C)=O + [H] | 92.2
- carboxy: CC(=O)NCCCC(=O)O | CC(=O)NCC[CH]C(=O)O + [H] | 93.7
- methoxy: COCCCNC(C)=O | CO[CH]CCNC(C)=O + [H] | 95.8
- 2-hydroxyethyl: CC(=O)NCCCCCO | CC(=O)NCC[CH]CCO + [H] | 96.8
- methyl: CCCCNC(C)=O | C[CH]CCNC(C)=O + [H] | 98.7
- isopropyl: CC(=O)NCCCC(C)C | CC(=O)NCC[CH]C(C)C + [H] | 98.9
- methoxymethyl: COCCCCNC(C)=O | COC[CH]CCNC(C)=O + [H] | 99.3
- allyl: C=CCCCCNC(C)=O | C=CC[CH]CCNC(C)=O + [H] | 99.3
- methylsulfonyl: CC(=O)NCCCS(C)(=O)=O | CC(=O)NCC[CH]S(C)(=O)=O + [H] | 100.1

- 4-cyanophenyl: N#CCNC(C(=O)O)c1ccc(C#N)cc1 | N#CC[NH] + N#Cc1ccc([CH]C(=O)O)cc1 | 68.4
- methylthio: CSC(NCC#N)C(=O)O | CS[CH]C(=O)O + N#CC[NH] | 70.5
- fluoromethyl: N#CCNC(CF)C(=O)O | N#CC[NH] + O=C(O)[CH]CF | 79.0
- carbamoyl: N#CCNC(C(N)=O)C(=O)O | N#CC[NH] + NC(=O)[CH]C(=O)O | 80.0
- aminomethyl: N#CCNC(CN)C(=O)O | N#CC[NH] + NC[CH]C(=O)O | 80.2
- H: N#CCNCC(=O)O | N#CC[NH] + [CH2]C(=O)O | 80.8

**Proton affinity**

substituent: molecule | product | proton affinity (kcal/mol)
- nitro: O=C(CF)C[N+](=O)[O-] | O=[N+]([O-])CC(=[OH+])CF | 175.8
- cyano: N#CCC(=O)CF | N#CCC(=[OH+])CF | 177.3
- chloro: O=C(CF)CCl | [OH+]=C(CF)CCl | 185.5
- fluoromethyl: O=C(CF)CCF | [OH+]=C(CF)CCF | 189.0
- ethynyl: C#CCC(=O)CF | C#CCC(=[OH+])CF | 190.9
- methyl: CCC(=O)CF | CCC(=[OH+])CF | 191.3
- ethyl: CCCC(=O)CF | CCCC(=[OH+])CF | 193.4
- formyl: O=CCC(=O)CF | O=CCC(=[OH+])CF | 194.0
- methylthio: CSCC(=O)CF | CSCC(=[OH+])CF | 194.6
- cyclopropyl: O=C(CF)CC1CC1 | [OH+]=C(CF)CC1CC1 | 194.8
- phenyl: O=C(CF)Cc1ccccc1 | [OH+]=C(CF)Cc1ccccc1 | 196.0
- hydroxymethyl: O=C(CF)CCO | OCCC(=[OH+])CF | 198.8